Enthalpies of isomers (computed, gas phase, 298.15 K)

C10H18N2 (±0.9 kJ/mol)

isomer: ΔH relative to the lowest isomer listed (kJ/mol)
C1CN[C@@H]2[C@@H](C1)CC[C@@H]1NC[C@H]21: 0
C1CN[C@@H]2[C@@H](C1)CC[C@H]1NC[C@@H]21: 3
C1CN[C@@H]2[C@@H](C1)CC[C@@H]1NC[C@@H]21: 23
C1CN[C@@H]2[C@@H](C1)CC[C@H]1NC[C@H]21: 53

C3H4O2S2 (±1.4 kJ/mol)

O=C(S)CC(=O)S: 0
CSC(=O)C(=O)S: 5

C13H13FO (±1 kJ/mol)

C=C/C=C(\CC)C(=O)c1ccc(F)cc1: 0
C=C/C=C(/CC)C(=O)c1ccc(F)cc1: 4

C6H8O3 (±1.7 kJ/mol)

C=C(C)C(=O)CC(=O)O: 0
CCC(=C=O)CC(=O)O: 34
CC(=O)CCC(=O)C=O: 52
C=CCC(=O)C(=O)OC: 89
OC[C@@H](O)c1ccco1: 93
CCC(=C=O)OC(C)=O: 105
CC#C[C@@H](O)CC(=O)O: 109
C#CCC[C@@H](O)C(=O)O: 119
CC(=O)CCC(O)=C=O: 133
COCC(=C=O)CC=O: 183
O=C=C(CCO)[C@@H]1CO1: 227
O=C(C[C@@H]1CO1)[C@H]1CO1: 262

C10H19NO2 (±2 kJ/mol)

CN(C)C(=O)CCC(=O)C(C)(C)C: 0
CO[C@@H]1CCN(C(C)(C)C)C(=O)C1: 41
CN(C)CC(=O)C[C@@H](O)C1CCC1: 170

C10H10ClNO2 (±1 kJ/mol)

O=C1OC[C@@H](c2ccncc2)[C@H]1CCl: 0
O=C1OC[C@@H](c2ccncc2)[C@@H]1CCl: 0

C7H14N2O4S (±3 kJ/mol)

CC(=O)NCN(C)C(=O)CS(C)(=O)=O: 0
CC(=O)NCC(=O)N(C)CS(C)(=O)=O: 10
CC(=O)[C@@H](CS(C)(=O)=O)C(=O)NCN: 24
CO/C(CS(C)(=O)=O)=N/CNC(C)=O: 77
CC(=O)ON1CCN(S(C)(=O)=O)CC1: 192

C7H8N6O2S (±1.1 kJ/mol)

ONCCc1csnc1/C=N/c1nnon1: 0
ONCCc1csnc1/C=N\c1nnon1: 13